Geometry (calculated, gas phase, Å, at the energy minimum)

19
C7H7N3S2
H -1.2317 0.0399 0.3511
S 1.0620 -3.0350 -1.9822
H 1.5159 2.6841 2.0752
H -0.9889 -4.3323 -2.4454
N -1.3763 -2.5348 -1.4549
C 0.5898 2.2754 1.7110
H -0.9225 3.8941 2.0128
N -0.6625 -1.4750 -0.9712
C 1.6275 -0.5652 -0.7305
C -1.5652 1.9982 1.1296
C -0.6076 -3.4244 -2.0079
H -2.6126 2.0908 0.9052
C -0.6821 2.9001 1.6795
H 1.4485 0.3829 -1.2340
N -0.8887 0.8463 0.8576
C 0.4318 1.0074 1.1898
C 0.6209 -1.5828 -1.1695
S 1.6108 -0.2657 1.0655
H 2.6308 -0.9040 -0.9819

Structure: c1c[nH]c(SCc2nncs2)c1

34
C11H14N8S
H -0.0765 -1.9209 2.7986
C -0.9197 -1.9319 2.1093
C 2.0010 3.3442 -0.8078
H -1.1601 0.2138 2.1218
N 3.8136 -1.9676 -0.9824
H -0.7530 -2.7276 1.3814
H 1.7991 5.2636 -1.7818
N 0.8009 1.6633 -1.9650
C 1.9453 0.9424 0.0297
C 1.5885 2.0332 -0.9480
C 2.8897 -1.9409 -1.9075
N 0.4057 2.5455 -2.8653
H -2.0080 -1.3500 -0.3587
C -3.5469 -0.8272 1.0607
C -2.1968 -0.5812 0.3960
H -4.5711 -2.3201 2.2501
H 2.7923 -2.6461 -2.7129
H -3.4451 -2.9877 1.0684
C -3.6036 -2.1694 1.7739
N 0.7640 3.8132 -2.7863
C 2.5288 -0.2639 -0.6149
N 2.0564 -0.8861 -1.7240
H 2.6862 1.3170 0.7343
H 1.2576 -0.5868 -2.2585
H 2.6345 3.6639 0.0062
H -4.3283 -0.7939 0.2988
H -3.7556 -0.0322 1.7788
H -2.2026 0.3801 -0.1199
S -2.3824 -2.2928 3.0990
N 3.5828 -0.8892 -0.1534
N 0.1905 -0.3923 0.6258
N 0.7095 0.7080 0.8386
C -1.0436 -0.5932 1.3948
C 1.5472 4.2129 -1.7799

Structure: c1cc([C@@H](/N=N/[C@H]2CCCSC2)c2nnc[nH]2)nnn1